# Conformers, calculated (gas phase, atoms numbered as in the SMILES, hydrogens last, ±0.4 kJ/mol)

## CC/C=C\c1cccc(SC)c1

conformer: shape | relative energy (kJ/mol)
1: C1-C2-C3-C4 -110°; C3-C4-C5-C6 -140°; C8-C9-S10-C11 178° | 0.00
2: C1-C2-C3-C4 137°; C3-C4-C5-C6 -142°; C8-C9-S10-C11 178° | 0.99
3: C1-C2-C3-C4 -111°; C3-C4-C5-C6 43°; C8-C9-S10-C11 178° | 1.74

## CCC/C=C/c1cccc(C#N)c1

1: C1-C2-C3-C4 -178°; C2-C3-C4-C5 -118°; C4-C5-C6-C7 -164° | 0.00
2: C1-C2-C3-C4 66°; C2-C3-C4-C5 -119°; C4-C5-C6-C7 -163° | 0.08
3: C1-C2-C3-C4 178°; C2-C3-C4-C5 118°; C4-C5-C6-C7 -14° | 0.15
4: C1-C2-C3-C4 -179°; C2-C3-C4-C5 -120°; C4-C5-C6-C7 -13° | 0.18
5: C1-C2-C3-C4 -65°; C2-C3-C4-C5 118°; C4-C5-C6-C7 11° | 0.31

## CCC/C=C\c1cccc(C#N)c1

1: C1-C2-C3-C4 -179°; C2-C3-C4-C5 -108°; C4-C5-C6-C7 -141° | 0.00
2: C1-C2-C3-C4 -179°; C2-C3-C4-C5 -109°; C4-C5-C6-C7 41° | 1.01
3: C1-C2-C3-C4 -65°; C2-C3-C4-C5 135°; C4-C5-C6-C7 -141° | 1.04
4: C1-C2-C3-C4 -179°; C2-C3-C4-C5 -137°; C4-C5-C6-C7 -39° | 1.46
5: C1-C2-C3-C4 66°; C2-C3-C4-C5 -117°; C4-C5-C6-C7 -88° | 6.13

## CCC/C=C/c1cccc(C(=O)O)c1

1: C1-C2-C3-C4 178°; C2-C3-C4-C5 119°; C4-C5-C6-C7 170°; C9-C10-C11-O12 179°; C10-C11-O13-H27 -180° | 0.00
2: C1-C2-C3-C4 65°; C2-C3-C4-C5 -118°; C4-C5-C6-C7 165°; C9-C10-C11-O12 178°; C10-C11-O13-H27 180° | 0.13
3: C1-C2-C3-C4 -178°; C2-C3-C4-C5 -118°; C4-C5-C6-C7 -8°; C9-C10-C11-O12 -180°; C10-C11-O13-H27 -180° | 0.24
4: C1-C2-C3-C4 -177°; C2-C3-C4-C5 -118°; C4-C5-C6-C7 10°; C9-C10-C11-O12 178°; C10-C11-O13-H27 180° | 0.26
5: C1-C2-C3-C4 -177°; C2-C3-C4-C5 -118°; C4-C5-C6-C7 -166°; C9-C10-C11-O12 1°; C10-C11-O13-H27 180° | 0.36

## CCC/C=C\c1cccc(C(C)C)c1

1: C1-C2-C3-C4 -180°; C2-C3-C4-C5 -109°; C4-C5-C6-C7 -139°; C9-C10-C11-C12 -111° | 0.00
2: C1-C2-C3-C4 180°; C2-C3-C4-C5 138°; C4-C5-C6-C7 -143°; C9-C10-C11-C12 -114° | 1.69
3: C1-C2-C3-C4 -179°; C2-C3-C4-C5 -109°; C4-C5-C6-C7 -140°; C9-C10-C11-C12 -55° | 1.83
4: C1-C2-C3-C4 -179°; C2-C3-C4-C5 129°; C4-C5-C6-C7 -138°; C9-C10-C11-C12 -119° | 2.11
5: C1-C2-C3-C4 -180°; C2-C3-C4-C5 -107°; C4-C5-C6-C7 39°; C9-C10-C11-C12 -59° | 2.42

## CCC/C=C/c1cccc(C(F)(F)F)c1

1: C1-C2-C3-C4 -177°; C2-C3-C4-C5 -119°; C4-C5-C6-C7 -168°; C9-C10-C11-F12 158° | 0.00
2: C1-C2-C3-C4 66°; C2-C3-C4-C5 -119°; C4-C5-C6-C7 -165°; C9-C10-C11-F12 35° | 0.05
3: C1-C2-C3-C4 -65°; C2-C3-C4-C5 118°; C4-C5-C6-C7 -167°; C9-C10-C11-F12 -82° | 0.09
4: C1-C2-C3-C4 -178°; C2-C3-C4-C5 -118°; C4-C5-C6-C7 14°; C9-C10-C11-F12 -86° | 0.35
5: C1-C2-C3-C4 -179°; C2-C3-C4-C5 -119°; C4-C5-C6-C7 -13°; C9-C10-C11-F12 -33° | 0.35